Bonds broken and formed (calculated, gas phase, 298.15 K, bond dissociation enthalpies in kcal/mol, ±0.5 kcal/mol):

NCC(=O)OCC1CC1 + F → NC(F)C(=O)OCC1CC1 + [H][H]
Broken: C-H in NCC(=O)OCC1CC1 81.0, F-H in F 136.3
Formed: C-F in NC(F)C(=O)OCC1CC1 98.2, H-H in [H][H] 104.1
ΔH = 217.3 - 202.3 = 15.0 kcal/mol

CC(=N)C1CO1 + BrBr → N=C(CBr)C1CO1 + Br
Broken: C-H in CC(=N)C1CO1 92.8, Br-Br in BrBr 46.0
Formed: C-Br in N=C(CBr)C1CO1 60.6, H-Br in Br 87.2
ΔH = 138.8 - 147.8 = -9.0 kcal/mol

CN(C)C(=O)CC=O + OO → O=CO + CN(C)C(=O)CO
Broken: C-C in CN(C)C(=O)CC=O 79.8, O-O in OO 50.1
Formed: C-O in O=CO 109.2, C-O in CN(C)C(=O)CO 93.8
ΔH = 129.9 - 203.0 = -73.1 kcal/mol